**Geometry (computed, isolated molecules, Å, at the energy minimum)**

31
C15H16
C 0.2245 0.3251 1.3841
C 0.3079 2.6256 0.3317
C -1.8151 1.5250 0.5124
C -0.6923 -2.0287 1.1578
H -0.2595 -2.9184 -1.9881
H 1.0652 -3.1381 -0.8431
H -1.0706 -2.1033 2.1690
C 1.6447 -0.6154 -1.2100
C 0.0947 -2.6613 -0.9910
H -3.5040 2.6067 -0.2413
C -0.3080 3.7206 -0.2691
C 2.7354 -1.1804 -0.4173
H 1.6604 0.4721 -1.1140
H 4.3904 -2.0769 0.8467
C -0.4364 1.5179 0.7308
H 1.3785 2.6321 0.4951
H -2.1625 4.5670 -0.9431
H 0.2853 4.5715 -0.5735
C 0.2654 -1.1462 -0.7976
C 3.6118 -1.6582 0.2592
C -1.6814 3.7189 -0.4771
H 1.3047 0.4884 1.4117
H -0.4690 -0.5973 -1.3984
H -0.1115 0.2375 2.4194
H 1.8155 -0.8391 -2.2646
C -2.4345 2.6161 -0.0832
H -2.4013 0.6639 0.8088
C -0.0696 -0.9546 0.6656
H -0.6125 -4.1032 0.5094
C -0.8599 -3.1126 0.1280
H -1.8965 -3.1548 -0.2184
SMILES: C#CC[C@H]1CCC=C1Cc1ccccc1

26
C8H14N2O2
H -0.5018 -0.3987 3.5446
H -0.5568 -2.4339 -3.4008
N 0.2262 0.6917 1.8653
H -0.3016 2.5153 2.7293
H 1.6697 0.7824 -1.8201
H 1.8724 1.2194 -0.1146
H 0.2831 -1.2069 1.0201
C 0.4265 0.0399 3.1493
H 0.7928 0.7686 3.8701
C -0.7001 1.8026 2.0101
O -0.5352 0.6700 -3.0908
H -2.1995 -1.9262 -3.0390
H -0.8307 2.3201 1.0617
H -0.4857 1.1483 -0.7590
C -0.7237 -0.4434 -2.6732
H -1.3204 -0.4682 0.9745
C 0.0350 0.2188 -0.5361
N 2.9068 -1.7329 -0.3620
C -0.2439 -0.2627 0.8765
H 1.1689 -0.7491 3.0474
C 1.5215 0.4459 -0.7961
C 2.3055 -0.7660 -0.5625
H -1.6891 1.4702 2.3608
O -0.4779 -0.8076 -1.3961
H -1.3899 -1.2977 -4.4953
C -1.2522 -1.5999 -3.4638
SMILES: CC(=O)O[C@H](CC#N)CN(C)C

21
C5H10N2O4
H -3.6362 -0.6850 -2.1442
H -1.3140 1.0143 1.0106
O 1.0497 2.3240 1.1958
C 1.7105 1.4095 0.7336
H 0.2621 -1.2271 2.0830
H -1.1345 -1.8945 -2.2913
O -2.3432 -0.2831 -0.6663
C -2.7798 -1.1788 -1.7023
H -3.0588 -2.1196 -1.2301
O -0.7945 -1.8472 -0.1450
C 2.8995 1.6400 -0.1608
C 0.2335 -0.1822 1.7947
H 3.6911 2.0968 0.4300
H 0.2275 0.4482 2.6774
N -0.9944 0.0626 1.0766
C -1.3314 -0.7746 0.0679
O -1.8268 -1.3528 -2.6847
H 3.2765 0.7228 -0.6071
N 1.4240 0.1099 1.0322
H 2.6179 2.3401 -0.9424
H 1.8213 -0.6230 0.4725
SMILES: CC(=O)NCNC(=O)OCO

30
C8H14ClN3O2SSi
O 2.3724 2.3463 -0.7041
H 1.2884 -0.5119 2.5341
H -1.8125 1.9712 -0.9562
H 2.5696 2.2639 -1.6404
H 1.3302 0.1368 -2.4234
H 2.6571 1.2733 0.9841
H -1.2146 1.1849 1.9567
C 1.7393 0.0040 -0.4981
H 0.5610 -2.2786 -1.2859
C -1.0643 -1.1420 -0.4321
H 2.0118 -0.8858 0.0836
C -2.4295 -1.3217 -0.1813
C -0.4842 -2.2662 -1.0065
C 0.2490 -0.2251 2.6974
Cl -0.5553 1.4427 -2.8714
C -0.1873 0.8864 1.7368
C 2.7002 1.1071 -0.0926
C -0.7491 1.8106 -1.1190
H -4.5367 -0.7719 0.4595
H 0.1560 0.0931 3.7341
H 0.4237 1.7819 1.8831
S -3.4077 -0.0567 0.5393
N -3.0818 -2.4557 -0.4659
H 3.7173 0.8054 -0.3540
N -1.1454 -3.3996 -1.2777
H -0.2068 2.7334 -0.9305
H -0.3622 -1.1187 2.5695
O 1.9548 -0.3450 -1.8720
N -2.4306 -3.4730 -1.0026
Si -0.0629 0.4108 -0.0644
SMILES: CC[Si@](CCl)(c1cnnnc1S)[C@@H](O)CO

25
C11H10FNO2
C 3.0797 2.2409 -2.7335
H 0.6773 2.3282 -0.3858
C -1.2604 -1.1440 0.8368
H -3.8967 -1.9953 1.7363
F 3.9066 3.0681 -3.3870
H -1.1009 -2.1674 0.4817
C 0.4752 -0.3980 -0.6951
H 2.2142 3.8355 -1.6041
C 3.1210 0.8897 -3.0183
H 3.8135 0.5164 -3.7573
C 1.3563 1.9166 -1.1185
O -3.6927 -2.6317 4.4129
H 2.2730 -1.0146 -2.5425
N -2.1424 -0.8779 1.7203
H 0.5678 -1.4342 -1.0070
C -2.9295 -1.9754 2.2437
C -0.4315 -0.1098 0.2546
O -2.9789 -0.5355 4.1738
C 2.2110 2.7727 -1.7933
H -0.5901 0.8956 0.6213
C 2.2559 0.0466 -2.3327
H -2.4638 -2.9551 2.1217
C -3.2344 -1.7680 3.7206
C 1.3634 0.5398 -1.3766
H -2.5936 -0.0430 3.4281
SMILES: O=C(O)C/N=C/C=C/c1ccc(F)cc1